# Bond lengths and angles (calculated, gas phase, atoms numbered as in the SMILES, hydrogens last)

## C#C[C@H]1CC[C@H]2C[C@](N)(CO)N[C@@H](C(N)=O)[C@@H]21

bond,length (Å)
C1#C2,1.206
C2-C3,1.459
C3-C4,1.562
C4-C5,1.543
C5-C6,1.523
C6-C7,1.514
C7-C8,1.533
C8-N9,1.445
C8-C10,1.530
C10-O11,1.412
C8-N12,1.481
N12-C13,1.463
C13-C14,1.522
C14-N15,1.356
C14=O16,1.216
C13-C17,1.526
C17-C3,1.537
C17-C6,1.522

angle,value (degrees)
C1-C2-C3,178.3
C2-C3-C4,112.9
C2-C3-C17,114.6
C4-C3-C17,103.9
C3-C4-C5,106.0
C4-C5-C6,104.0
C5-C6-C7,118.0
C5-C6-C17,102.3
C7-C6-C17,110.8
C6-C7-C8,111.8
C7-C8-N9,108.2
C7-C8-C10,111.4
C7-C8-N12,113.6
N9-C8-C10,107.0

## C#C[C@H]1CC[C@H]2C[C@@](N)(CO)N[C@H](C(N)=O)[C@H]21

bond,length (Å)
C1#C2,1.207
C2-C3,1.465
C3-C4,1.537
C4-C5,1.528
C5-C6,1.540
C6-C7,1.521
C7-C8,1.531
C8-N9,1.457
C8-C10,1.533
C10-O11,1.409
C8-N12,1.474
N12-C13,1.454
C13-C14,1.518
C14-N15,1.357
C14=O16,1.216
C13-C17,1.533
C17-C3,1.547
C17-C6,1.554

angle,value (degrees)
C1-C2-C3,179.3
C2-C3-C4,111.2
C2-C3-C17,112.7
C4-C3-C17,101.9
C3-C4-C5,103.3
C4-C5-C6,105.2
C5-C6-C7,113.3
C5-C6-C17,105.5
C7-C6-C17,110.9
C6-C7-C8,112.2
C7-C8-N9,109.7
C7-C8-C10,109.9
C7-C8-N12,113.0
N9-C8-C10,112.5

## N/N=C/C=C/C1CC1

bond,length (Å)
N1-N2,1.380
N2=C3,1.281
C3-C4,1.447
C4=C5,1.340
C5-C6,1.477
C6-C7,1.499
C7-C8,1.503
C8-C6,1.512

angle,value (degrees)
N1-N2-C3,116.4
N2-C3-C4,120.5
C3-C4-C5,122.5
C4-C5-C6,125.6
C5-C6-C7,121.6
C5-C6-C8,119.4
C7-C6-C8,59.9
C6-C7-C8,60.5
C7-C8-C6,59.6

## N/N=C\C=C/C1CC1

bond,length (Å)
N1-N2,1.384
N2=C3,1.286
C3-C4,1.457
C4=C5,1.344
C5-C6,1.468
C6-C7,1.512
C7-C8,1.494
C8-C6,1.512

angle,value (degrees)
N1-N2-C3,117.0
N2-C3-C4,126.4
C3-C4-C5,124.6
C4-C5-C6,126.8
C5-C6-C7,118.3
C5-C6-C8,118.0
C7-C6-C8,59.2
C6-C7-C8,60.4
C7-C8-C6,60.4

## N/N=C\C=C\C1CC1

bond,length (Å)
N1-N2,1.387
N2=C3,1.285
C3-C4,1.456
C4=C5,1.341
C5-C6,1.476
C6-C7,1.513
C7-C8,1.502
C8-C6,1.499

angle,value (degrees)
N1-N2-C3,117.2
N2-C3-C4,127.5
C3-C4-C5,121.6
C4-C5-C6,126.1
C5-C6-C7,119.3
C5-C6-C8,122.0
C7-C6-C8,59.8
C6-C7-C8,59.6
C7-C8-C6,60.6

## C=C[C@H]1C[C@H]1COc1ccc2ccccc2c1

bond,length (Å)
C1=C2,1.333
C2-C3,1.481
C3-C4,1.500
C4-C5,1.504
C5-C6,1.492
C6-O7,1.423
O7-C8,1.358
C8:C9,1.418
C9:C10,1.365
C10:C11,1.420
C11:C12,1.414
C12:C13,1.372
C13:C14,1.411
C14:C15,1.372
C15:C16,1.416
C16:C17,1.421
C5-C3,1.512
C17:C8,1.373
C16:C11,1.416

angle,value (degrees)
C1-C2-C3,125.4
C2-C3-C4,122.0
C2-C3-C5,120.6
C4-C3-C5,59.9
C3-C4-C5,60.4
C4-C5-C6,118.3
C4-C5-C3,59.6
C6-C5-C3,119.6
C5-C6-O7,107.8
C6-O7-C8,116.8
O7-C8-C9,114.4
O7-C8-C17,125.1
C9-C8-C17,120.4
C8-C9-C10,120.3